Bond lengths and angles of CC(=O)[C@H]1CCC[C@H]2CCCC[C@H]21 (computed, gas phase, atoms numbered as in the SMILES, hydrogens last):

bond: length (Å)
C1-C2: 1.510
C2=O3: 1.212
C2-C4: 1.517
C4-C5: 1.523
C5-C6: 1.524
C6-C7: 1.524
C7-C8: 1.528
C8-C9: 1.530
C9-C10: 1.526
C10-C11: 1.524
C11-C12: 1.525
C12-C13: 1.530
C13-C4: 1.543
C13-C8: 1.537
C1-H14: 1.085
C1-H15: 1.090
C1-H16: 1.090
C4-H17: 1.098
C5-H18: 1.090
C5-H19: 1.091
C6-H20: 1.091
C6-H21: 1.095
C7-H22: 1.093
C7-H23: 1.092
C8-H24: 1.097
C9-H25: 1.094
C9-H26: 1.092
C10-H27: 1.091
C10-H28: 1.093
C11-H29: 1.091
C11-H30: 1.095
C12-H31: 1.092
C12-H32: 1.093
C13-H33: 1.096

angle: value (degrees)
C1-C2-O3: 121.0
C1-C2-C4: 117.0
O3-C2-C4: 121.9
C2-C4-C5: 112.0
C2-C4-C13: 110.9
C5-C4-C13: 112.3
C4-C5-C6: 110.7
C5-C6-C7: 111.0
C6-C7-C8: 111.2
C7-C8-C9: 112.6
C7-C8-C13: 111.8
C9-C8-C13: 110.5
C8-C9-C10: 112.7
C9-C10-C11: 110.7